## Bond strengths, computed (gas phase, 298.15 K, ±2 kJ/mol)

### COc1ccnc(Cl)n1

bond	radicals formed	bond dissociation enthalpy (kJ/mol)
C-O	[CH3] + [O]c1ccnc(Cl)n1	342.0
C-O	C[O] + Clc1n[c]ccn1	448.7
C-Cl	COc1ccn[c]n1 + [Cl]	391.2
C-H	[CH2]Oc1ccnc(Cl)n1 + [H]	416.0
C-H	COc1[c]cnc(Cl)n1 + [H]	489.0
C-H	COc1c[c]nc(Cl)n1 + [H]	455.1

### COc1ccnc(N)n1

bond	radicals formed	bond dissociation enthalpy (kJ/mol)
C-O	[CH3] + Nc1nccc([O])n1	323.6
C-O	C[O] + Nc1n[c]ccn1	441.8
C-N	COc1ccn[c]n1 + [NH2]	464.0
C-H	[CH2]Oc1ccnc(N)n1 + [H]	413.5
C-H	COc1[c]cnc(N)n1 + [H]	490.6
C-H	COc1c[c]nc(N)n1 + [H]	450.5
N-H	COc1ccnc([NH])n1 + [H]	431.3

### COc1ccnc(OC)n1

bond	radicals formed	bond dissociation enthalpy (kJ/mol)
C-O	[CH3] + COc1nccc([O])n1	327.0
C-O	C[O] + COc1n[c]ccn1	445.4
C-O	COc1ccn[c]n1 + C[O]	451.5
C-O	COc1ccnc([O])n1 + [CH3]	329.6
C-H	[CH2]Oc1ccnc(OC)n1 + [H]	414.5
C-H	COc1[c]cnc(OC)n1 + [H]	490.6
C-H	COc1c[c]nc(OC)n1 + [H]	452.5
C-H	[CH2]Oc1nccc(OC)n1 + [H]	413.8

### COc1ccnc(S(C)=O)n1

bond	radicals formed	bond dissociation enthalpy (kJ/mol)
C-O	[CH3] + CS(=O)c1nccc([O])n1	346.4
C-O	C[O] + CS(=O)c1n[c]ccn1	451.9
C-S	COc1ccn[c]n1 + C[S]=O	249.1
C-S	COc1ccnc([S]=O)n1 + [CH3]	215.0
C-H	[CH2]Oc1ccnc(S(C)=O)n1 + [H]	416.1
C-H	COc1[c]cnc(S(C)=O)n1 + [H]	486.5
C-H	COc1c[c]nc(S(C)=O)n1 + [H]	454.8
C-H	[CH2]S(=O)c1nccc(OC)n1 + [H]	426.0